Computed isomers (gas phase, 298.15 K):

C13H14N2O (±0.011 eV):

| isomer | enthalpy above the lowest of these (eV) |
| --- | --- |
| C/N=C(/Cc1ccc(N)cc1)c1ccco1 | 0.000 |
| C/N=C(\Cc1ccc(N)cc1)c1ccco1 | 0.001 |

C9H12O3 (±0.01 eV):

| isomer | enthalpy above the lowest of these (eV) |
| --- | --- |
| C#CC[C@@H]1COC(=O)[C@H]1COC | 0.000 |
| C#CC[C@@H]1COC(=O)[C@@H]1COC | 0.038 |

C5H8O2 (±0.007 eV):

| isomer | enthalpy above the lowest of these (eV) |
| --- | --- |
| C[C@@H]1C[C@H]1C(=O)O | 0.000 |
| C[C@@H]1C[C@@H]1C(=O)O | 0.054 |

C5H7N3O (±0.018 eV):

| isomer | enthalpy above the lowest of these (eV) |
| --- | --- |
| Cc1cc(C(N)=O)n[nH]1 | 0.000 |
| Cc1cc(C(N)=O)[nH]n1 | 0.038 |
| CC(=O)Nc1cc[nH]n1 | 0.342 |
| CC(=O)Nc1ccn[nH]1 | 0.367 |
| CC(=O)c1cc(N)[nH]n1 | 0.738 |
| NCc1cc(C=O)[nH]n1 | 1.133 |

C8H13F3N2O2 (±0.011 eV):

| isomer | enthalpy above the lowest of these (eV) |
| --- | --- |
| N[C@@H]1CCC[C@@](/C=N/O)(OC(F)(F)F)C1 | 0.000 |
| N[C@@H]1CCC[C@](/C=N/O)(OC(F)(F)F)C1 | 0.031 |
| N[C@@H]1CCC[C@@](/C=N\O)(OC(F)(F)F)C1 | 0.166 |
| N[C@@H]1CCC[C@](/C=N\O)(OC(F)(F)F)C1 | 0.180 |

C6H10N2O (±0.008 eV):

| isomer | enthalpy above the lowest of these (eV) |
| --- | --- |
| N#C[C@@H]1[C@@H](N)[C@H]1CCO | 0.000 |
| N#C[C@@H]1[C@@H](N)[C@@H]1CCO | 0.005 |
| N#C[C@@H]1[C@H](N)[C@@H]1CCO | 0.039 |
| N#C[C@@H]1[C@H](N)[C@H]1CCO | 0.044 |